Bond lengths and angles, calculated (gas phase, atoms numbered as in the SMILES, hydrogens last)

C[C@@H]1C[C@H](c2ccccc2)CO1:

bond: length (Å)
C1-C2: 1.507
C2-C3: 1.526
C3-C4: 1.547
C4-C5: 1.506
C5:C6: 1.398
C6:C7: 1.389
C7:C8: 1.393
C8:C9: 1.388
C9:C10: 1.393
C4-C11: 1.547
C11-O12: 1.417
O12-C2: 1.423
C10:C5: 1.392
C1-H13: 1.089
C1-H14: 1.088
C1-H15: 1.089
C2-H16: 1.099
C3-H17: 1.090
C3-H18: 1.089
C4-H19: 1.090
C6-H20: 1.083
C7-H21: 1.081
C8-H22: 1.081
C9-H23: 1.081
C10-H24: 1.083
C11-H25: 1.096
C11-H26: 1.087

angle: value (degrees)
C1-C2-C3: 115.3
C1-C2-O12: 109.2
C3-C2-O12: 103.7
C2-C3-C4: 104.0
C3-C4-C5: 113.2
C3-C4-C11: 102.2
C5-C4-C11: 113.3
C4-C5-C6: 120.5
C4-C5-C10: 120.9
C6-C5-C10: 118.6
C5-C6-C7: 120.7
C6-C7-C8: 120.2
C7-C8-C9: 119.5
C8-C9-C10: 120.1

CN(C)N[C@@H](C(=O)O)c1ccco1:

bond: length (Å)
C1-N2: 1.462
N2-C3: 1.461
N2-N4: 1.434
N4-C5: 1.470
C5-C6: 1.531
C6=O7: 1.200
C6-O8: 1.333
C5-C9: 1.495
C9:C10: 1.356
C10:C11: 1.433
C11:C12: 1.354
C12:O13: 1.362
O13:C9: 1.365
C1-H14: 1.085
C1-H15: 1.088
C1-H16: 1.098
C3-H17: 1.088
C3-H18: 1.086
C3-H19: 1.095
N4-H20: 1.018
C5-H21: 1.089
O8-H22: 0.991
C10-H23: 1.076
C11-H24: 1.075
C12-H25: 1.074

angle: value (degrees)
C1-N2-C3: 110.4
C1-N2-N4: 112.8
C3-N2-N4: 107.3
N2-N4-C5: 113.4
N4-C5-C6: 111.9
N4-C5-C9: 115.0
C6-C5-C9: 108.9
C5-C6-O7: 121.9
C5-C6-O8: 115.2
O7-C6-O8: 122.8
C5-C9-C10: 134.3
C5-C9-O13: 115.3
C10-C9-O13: 110.3
C9-C10-C11: 106.2

CN(C)c1ccc2ccc(N(C)C)nc2c1:

bond: length (Å)
C1-N2: 1.454
N2-C3: 1.447
N2-C4: 1.402
C4:C5: 1.425
C5:C6: 1.367
C6:C7: 1.413
C7:C8: 1.412
C8:C9: 1.364
C9:C10: 1.431
C10-N11: 1.377
N11-C12: 1.447
N11-C13: 1.450
C10:N14: 1.320
N14:C15: 1.361
C15:C16: 1.415
C16:C4: 1.382
C15:C7: 1.412
C1-H17: 1.088
C1-H18: 1.098
C1-H19: 1.084
C3-H20: 1.099
C3-H21: 1.088
C3-H22: 1.087
C5-H23: 1.079
C6-H24: 1.083
C8-H25: 1.083
C9-H26: 1.078
C12-H27: 1.088
C12-H28: 1.086
C12-H29: 1.096
C13-H30: 1.095
C13-H31: 1.088
C13-H32: 1.084
C16-H33: 1.078

angle: value (degrees)
C1-N2-C3: 111.5
C1-N2-C4: 116.5
C3-N2-C4: 116.3
N2-C4-C5: 118.9
N2-C4-C16: 122.3
C5-C4-C16: 118.7
C4-C5-C6: 120.7
C5-C6-C7: 121.1
C6-C7-C8: 123.8
C6-C7-C15: 118.9
C8-C7-C15: 117.3
C7-C8-C9: 120.1
C8-C9-C10: 118.6
C9-C10-N11: 120.1

N/C=N\N:

bond: length (Å)
N1-C2: 1.383
C2=N3: 1.277
N3-N4: 1.418
N1-H5: 1.010
N1-H6: 1.005
C2-H7: 1.081
N4-H8: 1.018
N4-H9: 1.009

angle: value (degrees)
N1-C2-N3: 124.9
C2-N3-N4: 112.4

CSC/C=C/c1cccc(C#N)c1:

bond: length (Å)
C1-S2: 1.799
S2-C3: 1.815
C3-C4: 1.489
C4=C5: 1.338
C5-C6: 1.467
C6:C7: 1.401
C7:C8: 1.387
C8:C9: 1.390
C9:C10: 1.394
C10-C11: 1.435
C11#N12: 1.158
C10:C13: 1.395
C13:C6: 1.394
C1-H14: 1.087
C1-H15: 1.088
C1-H16: 1.088
C3-H17: 1.090
C3-H18: 1.090
C4-H19: 1.084
C5-H20: 1.086
C7-H21: 1.081
C8-H22: 1.080
C9-H23: 1.080
C13-H24: 1.082

angle: value (degrees)
C1-S2-C3: 99.2
S2-C3-C4: 111.8
C3-C4-C5: 123.3
C4-C5-C6: 126.3
C5-C6-C7: 123.0
C5-C6-C13: 118.7
C7-C6-C13: 118.3
C6-C7-C8: 121.0
C7-C8-C9: 120.6
C8-C9-C10: 119.0
C9-C10-C11: 120.0
C9-C10-C13: 120.5
C11-C10-C13: 119.5
C10-C11-N12: 179.8

CSC/C=C\c1cccc(C#N)c1:

bond: length (Å)
C1-S2: 1.801
S2-C3: 1.816
C3-C4: 1.493
C4=C5: 1.340
C5-C6: 1.471
C6:C7: 1.399
C7:C8: 1.389
C8:C9: 1.388
C9:C10: 1.395
C10-C11: 1.436
C11#N12: 1.158
C10:C13: 1.395
C13:C6: 1.396
C1-H14: 1.088
C1-H15: 1.087
C1-H16: 1.088
C3-H17: 1.090
C3-H18: 1.090
C4-H19: 1.083
C5-H20: 1.084
C7-H21: 1.082
C8-H22: 1.080
C9-H23: 1.080
C13-H24: 1.082

angle: value (degrees)
C1-S2-C3: 98.5
S2-C3-C4: 109.6
C3-C4-C5: 126.5
C4-C5-C6: 127.3
C5-C6-C7: 119.0
C5-C6-C13: 122.4
C7-C6-C13: 118.5
C6-C7-C8: 121.2
C7-C8-C9: 120.2
C8-C9-C10: 119.0
C9-C10-C11: 119.7
C9-C10-C13: 121.0
C11-C10-C13: 119.3
C10-C11-N12: 179.5